## Acidities of Cc1nnc(O)c(OCN)c1Cl (calculated, isolated molecules, 298.15 K, from a machine-learned potential, ±2 kJ/mol)

ion formed	atom	deprotonation enthalpy (kJ/mol)
Cc1nnc([O-])c(OCN)c1Cl	O	1383